Computed vibrations (gas phase, harmonic)

CC(=O)OC1CCN(N(C)C)CC1, C9H18N2O2:

Harmonic vibrations (cm^-1): 40, 54, 68, 88, 110, 145, 206, 241, 252, 254, 270, 281, 347, 353, 380, 449, 460, 476, 508, 519, 596, 615, 673, 768, 834, 865, 915, 921, 961, 993, 1016, 1021, 1044, 1048, 1072, 1076, 1103, 1113, 1144, 1166, 1169, 1188, 1224, 1255, 1275, 1286, 1294, 1298, 1318, 1337, 1356, 1373, 1400, 1406, 1416, 1422, 1437, 1459, 1481, 1484, 1487, 1488, 1498, 1501, 1504, 1510, 1519, 1520, 1794, 2927, 2947, 2960, 2974, 3051, 3052, 3064, 3066, 3084, 3087, 3092, 3106, 3113, 3114, 3130, 3141, 3146, 3181
Zero-point energy: 172.1 kcal/mol
Entropy at 298.15 K (vibrations below 60 cm^-1 counted as 60): 488.6 J/(mol K)
Rotational constants (GHz): 2.263, 0.343, 0.332

CC(=O)OC1CCNCC1, C7H13NO2:

Harmonic vibrations (cm^-1): 50, 74, 91, 108, 220, 251, 297, 353, 365, 451, 468, 493, 570, 613, 667, 799, 834, 858, 903, 920, 942, 994, 1003, 1044, 1063, 1072, 1099, 1144, 1164, 1168, 1184, 1240, 1288, 1291, 1310, 1338, 1354, 1356, 1400, 1406, 1421, 1429, 1480, 1481, 1488, 1488, 1500, 1508, 1517, 1793, 2937, 2942, 3050, 3052, 3063, 3066, 3090, 3092, 3107, 3114, 3141, 3181, 3543
Zero-point energy: 126.8 kcal/mol
Entropy at 298.15 K (vibrations below 60 cm^-1 counted as 60): 413.3 J/(mol K)
Rotational constants (GHz): 3.217, 0.734, 0.658